## Isomers, calculated (gas phase, 298.15 K, machine-learned potential, ±0.2 kcal/mol)

### C4H7BN2O4

| isomer | relative enthalpy (kcal/mol) |
| --- | --- |
| N[C@@H]1C(=O)NC(=O)[C@H]1B(O)O | 0.0 |
| N[C@@H]1C(=O)NC(=O)[C@@H]1B(O)O | 0.1 |

### C8H11N5O2S

| isomer | relative enthalpy (kcal/mol) |
| --- | --- |
| C#Cc1noc(N[C@@]2(NC)CS[C@@H](N)O2)n1 | 0.0 |
| C#Cc1noc(N[C@@]2(NC)CS[C@H](N)O2)n1 | 0.9 |

### C4H8OS2

| isomer | relative enthalpy (kcal/mol) |
| --- | --- |
| CSCO/C=C\S | 0.0 |
| CSCO/C=C/S | 1.9 |

### C9H20OSi

| isomer | relative enthalpy (kcal/mol) |
| --- | --- |
| CC(C)[C@@H](O)/C=C/[Si](C)(C)C | 0.0 |
| CC(C)[C@@H](O)/C=C\[Si](C)(C)C | 1.4 |

### C12H14O4S

| isomer | relative enthalpy (kcal/mol) |
| --- | --- |
| COc1ccc([C@@H](C=O)/C=C/S(C)(=O)=O)cc1 | 0.0 |
| COc1ccc([C@@H](C=O)/C=C\S(C)(=O)=O)cc1 | 0.1 |

### C12H13NOS

| isomer | relative enthalpy (kcal/mol) |
| --- | --- |
| C[S@@](=O)[C@H]1C=C[C@H](c2ccncc2)C=C1 | 0.0 |
| C[S@@](=O)[C@H]1C=C[C@@H](c2ccncc2)C=C1 | 0.0 |

### C10H18N2O2

| isomer | relative enthalpy (kcal/mol) |
| --- | --- |
| COC(=O)N1CC[C@@H]2CNCC[C@H]2C1 | 0.0 |
| COC(=O)N1CC[C@@H]2CNCC[C@@H]2C1 | 1.1 |

### C6H9F3NO2P

| isomer | relative enthalpy (kcal/mol) |
| --- | --- |
| CP(C)CC(=O)O/N=C/C(F)(F)F | 0.0 |
| CP(C)CC(=O)O/N=C\C(F)(F)F | 1.3 |